## Bond dissociation enthalpies (computed, isolated molecules, 298.15 K, ±1.9 kJ/mol)

### C1Cc2nnsc2C1

bond: radicals formed; bond dissociation enthalpy (kJ/mol)
C-H: [CH]1Cc2nnsc2C1 + hydrogen atom, [H]; 406.8
C-H: [CH]1CCc2snnc21 + hydrogen atom, [H]; 376.4
C-H: [CH]1CCc2nnsc21 + hydrogen atom, [H]; 356.5

### C1Cc2nnsc2CN1

N-H: C1Cc2nnsc2C[N]1 + hydrogen atom, [H]; 403.1
C-H: [CH]1Cc2nnsc2CN1 + hydrogen atom, [H]; 390.1
C-H: [CH]1CNCc2snnc21 + hydrogen atom, [H]; 375.3
C-H: [CH]1NCCc2nnsc21 + hydrogen atom, [H]; 323.8

### C1Cc2nonc2C1

C-H: [CH]1Cc2nonc2C1 + hydrogen atom, [H]; 408.1
C-H: [CH]1CCc2nonc21 + hydrogen atom, [H]; 374.1

### C1Cc2nsnc2S1

C-H: [CH]1Cc2nsnc2S1 + hydrogen atom, [H]; 384.3
C-H: [CH]1CSc2nsnc21 + hydrogen atom, [H]; 357.2

### C1Cc2snnc2CN1

N-H: C1Cc2snnc2C[N]1 + hydrogen atom, [H]; 402.8
C-H: [CH]1Cc2snnc2CN1 + hydrogen atom, [H]; 387.3
C-H: [CH]1CNCc2nnsc21 + hydrogen atom, [H]; 362.1
C-H: [CH]1NCCc2snnc21 + hydrogen atom, [H]; 341.6